Calculated reaction thermochemistry (isolated molecules, 298.15 K, machine-learned potential, ±0.6 kcal/mol)

reaction: heat of reaction (kcal/mol) | Gibbs energy of reaction (kcal/mol)
CO + O=C(O)c1cnnc2cnccc12 ⇌ COC(=O)c1cnnc2cnccc12 + O: -5.5 | -4.2
COC=O + Cc1cnnc2cnccc12 ⇌ COC(=O)c1cnnc2cnccc12 + C: -5.1 | -2.7
COC(N)=O + NC(=O)O ⇌ COC(=O)NC(N)=O + O: -1.5 | -0.1
NC(=O)NC(=O)OCCl + Cl ⇌ COC(=O)NC(N)=O + ClCl: 27.7 | 27.0
Nc1cc(C=O)n[nH]1 + [H][H] ⇌ Nc1cc(CO)n[nH]1: -14.8 | -6.6
Nc1cc(C(O)Cl)n[nH]1 + Cl ⇌ Nc1cc(CO)n[nH]1 + ClCl: 33.6 | 32.7